Computed tautomers (gas phase, 298.15 K, ±1.4 kJ/mol)

| tautomer A | tautomer B | ΔH (A to B) (kJ/mol) | ΔG (A to B) (kJ/mol) | B at equilibrium (%) |
| --- | --- | --- | --- | --- |
| C=C(O)C[Si](C)(C)C | CC(O)=C[Si](C)(C)C | -6 | -7 | 94 |
| CC(=O)C[Si](C)(C)C | CC(O)=C[Si](C)(C)C | 49 | 50 | <1 |
| C=C(O)Cc1cccs1 | CC(O)=Cc1cccs1 | -24 | -23 | >99 |
| CC(=O)Cc1cccs1 | CC(O)=Cc1cccs1 | 23 | 27 | <1 |
| CCC(O)=CCCO | CC=C(O)CCCO | 0 | 0 | 49 |
| CCC(=O)CCCO | CC=C(O)CCCO | 41 | 43 | <1 |
| CCC(=O)CN | CC=C(O)CN | 37 | 41 | <1 |
| CCC(O)C=N | CC=C(O)CN | 5 | 3 | 22 |
| CCC(O)=CN | CC=C(O)CN | 9 | 9 | 3 |
| CCC(=O)CBr | CCC(O)=CBr | 30 | 33 | <1 |
| CC=C(O)CBr | CCC(O)=CBr | -3 | -2 | 68 |
| CCCC(C)=O | CCC=C(C)O | 46 | 47 | <1 |
| C=C(O)CCC | CCC=C(C)O | -4 | -5 | 88 |
| CCCC(O)=CN | CCC=C(O)CN | 1 | 3 | 22 |
| CCCC(=O)CN | CCC=C(O)CN | 38 | 41 | <1 |
| CCCC(O)C=N | CCC=C(O)CN | 6 | 5 | 12 |
| C=C(O)CCOC | COCC=C(C)O | -9 | -9 | 97 |
| COCCC(C)=O | COCC=C(C)O | 33 | 39 | <1 |